Computed electron affinities of radicals (isolated molecules, 298.15 K, ±1.9 kJ/mol):

| radical | anion | electron affinity (kJ/mol) |
| --- | --- | --- |
| CSc1ccnc([S])c1 | CSc1ccnc([S-])c1 | 261 |
| C[N]C(=O)C(N)C#N | C[N-]C(=O)C(N)C#N | 324 |
| CNC(=O)[C](N)C#N | CNC(=O)[C-](N)C#N | 195 |
| CNC(=O)C([NH])C#N | CNC(=O)C([NH-])C#N | 223 |
| COC(=O)[N]CS | COC(=O)[N-]CS | 290 |
| COC(=O)NC[S] | COC(=O)NC[S-] | 241 |